## Conformers of C#CC/C=C\C=C\[N+](=O)[O-], computed (isolated molecules, atoms numbered as in the SMILES, hydrogens last, machine-learned potential, ±0.4 kJ/mol)

conformer,shape,ΔE (kJ/mol)
1,C2-C3-C4-C5 -126°; C4-C5-C6-C7 -178°; C6-C7-N8-O9 0°,0.0
2,C2-C3-C4-C5 95°; C4-C5-C6-C7 -37°; C6-C7-N8-O9 177°,9.1
3,C2-C3-C4-C5 144°; C4-C5-C6-C7 36°; C6-C7-N8-O9 -178°,12.4